## Calculated tautomers (isolated molecules, 298.15 K, from a machine-learned potential, ±0.5 kcal/mol)

tautomer A: tautomer B; ΔH (A to B) (kcal/mol); ΔG (A to B) (kcal/mol)
Cc1ccc2[nH]c(C=O)nc2c1: Cc1ccc2nc(C=O)[nH]c2c1; -0.3; -0.3
Cc1ccc2c(c1)=NC(C=O)N=2: Cc1ccc2nc(C=O)[nH]c2c1; -34.5; -34.3
Cc1ccc2c(c1)=NC(=CO)N=2: Cc1ccc2nc(C=O)[nH]c2c1; -23.3; -23.8
Cc1ccc2[nH]c(CN)nc2c1: Cc1ccc2nc(CN)[nH]c2c1; -0.1; -0.1
Cc1ccc2c(c1)NC(=Cc1ccccc1)N2: Cc1ccc2nc(Cc3ccccc3)[nH]c2c1; -16.3; -16.0
Cc1ccc2[nH]c(Cc3ccccc3)nc2c1: Cc1ccc2nc(Cc3ccccc3)[nH]c2c1; -0.2; -0.1